**Bonds broken and formed (calculated, isolated molecules, 298.15 K, bond dissociation enthalpies in kJ/mol, from a machine-learned potential, ±2 kJ/mol)**

N#CCCSCCCO + ammonia (N) → NCCCO + N#CCCS
Broken: C-S in N#CCCSCCCO 317.6, N-H in ammonia (N) 448.6
Formed: C-N in NCCCO 370.2, S-H in N#CCCS 367.6
ΔH = 766.2 - 737.8 = 28.4 kJ/mol

N#CCSCBr + chlorine (ClCl) → hydrogen chloride (Cl) + N#CC(Cl)SCBr
Broken: H-C in N#CCSCBr 365.1, Cl-Cl in chlorine (ClCl) 242.0
Formed: H-Cl in hydrogen chloride (Cl) 431.1, C-Cl in N#CC(Cl)SCBr 265.6
ΔH = 607.1 - 696.7 = -89.6 kJ/mol

N#CCSCC(N)=O + ammonia (N) → N#CN + CSCC(N)=O
Broken: C-C in N#CCSCC(N)=O 462.9, N-H in ammonia (N) 448.6
Formed: C-N in N#CN 489.3, C-H in CSCC(N)=O 396.9
ΔH = 911.5 - 886.2 = 25.3 kJ/mol

N#CCSCC=O + water (O) → N#CCSCO + formaldehyde (C=O)
Broken: C-C in N#CCSCC=O 322.2, O-H in water (O) 496.4
Formed: C-O in N#CCSCO 374.9, C-H in formaldehyde (C=O) 368.5
ΔH = 818.6 - 743.4 = 75.2 kJ/mol